## Conformers, calculated (isolated molecules, atoms numbered as in the SMILES, hydrogens last, ±0.4 kJ/mol)

### CC(C)(C)/C=C\C=C\C(F)(F)F

conformer: shape, relative energy (kJ/mol)
- 1: C1-C2-C5-C6 -180°; C5-C6-C7-C8 -180°; C7-C8-C9-F10 -121°, 0.00
- 2: C1-C2-C5-C6 -123°; C5-C6-C7-C8 -179°; C7-C8-C9-F10 -121°, 0.59
- 3: C1-C2-C5-C6 -102°; C5-C6-C7-C8 64°; C7-C8-C9-F10 121°, 18.25

### COCCc1c(O)ncc2c1[C@H](OC(F)(F)F)C2

- 1: C1-O2-C3-C4 -171°; O2-C3-C4-C5 -66°; C3-C4-C5-C6 -173°; C5-C6-O7-H26 -179°; C11-C12-O13-C14 -180°, 0.00
- 2: C1-O2-C3-C4 -179°; O2-C3-C4-C5 -180°; C3-C4-C5-C6 -82°; C5-C6-O7-H26 -179°; C11-C12-O13-C14 171°, 5.15
- 3: C1-O2-C3-C4 177°; O2-C3-C4-C5 -64°; C3-C4-C5-C6 -85°; C5-C6-O7-H26 -179°; C11-C12-O13-C14 116°, 5.77
- 4: C1-O2-C3-C4 -173°; O2-C3-C4-C5 70°; C3-C4-C5-C6 -77°; C5-C6-O7-H26 27°; C11-C12-O13-C14 172°; hydrogen bond O7-H···O2 1.79 Å, 8.14

### C#C/C=C/OC(C=C)C=C

- 1: C3-C4-O5-C6 2°; C4-O5-C6-C7 -76°; O5-C6-C7-C8 135°; O5-C6-C9-C10 2°, 0.00
- 2: C3-C4-O5-C6 -179°; C4-O5-C6-C7 170°; O5-C6-C7-C8 3°; O5-C6-C9-C10 123°, 1.63
- 3: C3-C4-O5-C6 -178°; C4-O5-C6-C7 -167°; O5-C6-C7-C8 -141°; O5-C6-C9-C10 -123°, 2.54
- 4: C3-C4-O5-C6 -180°; C4-O5-C6-C7 69°; O5-C6-C7-C8 -121°; O5-C6-C9-C10 123°, 3.35
- 5: C3-C4-O5-C6 1°; C4-O5-C6-C7 -79°; O5-C6-C7-C8 -143°; O5-C6-C9-C10 -127°, 3.51